Computed conformers of C=CCC/C=C/CC (gas phase, atoms numbered as in the SMILES, hydrogens last, ±0.1 kcal/mol)

conformer: shape, relative energy (kcal/mol)
1: C1-C2-C3-C4 118°; C2-C3-C4-C5 178°; C3-C4-C5-C6 117°; C5-C6-C7-C8 118°, 0.00
2: C1-C2-C3-C4 117°; C2-C3-C4-C5 177°; C3-C4-C5-C6 117°; C5-C6-C7-C8 -118°, 0.02
3: C1-C2-C3-C4 -121°; C2-C3-C4-C5 -66°; C3-C4-C5-C6 117°; C5-C6-C7-C8 119°, 0.08
4: C1-C2-C3-C4 117°; C2-C3-C4-C5 180°; C3-C4-C5-C6 -117°; C5-C6-C7-C8 117°, 0.08
5: C1-C2-C3-C4 -120°; C2-C3-C4-C5 -66°; C3-C4-C5-C6 118°; C5-C6-C7-C8 -118°, 0.14